Computed electron affinities of radicals (gas phase, 298.15 K, ±0.6 kcal/mol):

radical	anion	electron affinity (kcal/mol)
[O]Cc1cccc(OC[N+](=O)[O-])c1	O=[N+]([O-])COc1cccc(C[O-])c1	56.6